# Computed enthalpies of isomers (isolated molecules, 298.15 K)

## C9H15N3OS3 (±1.1 kJ/mol)

isomer	ΔH relative to the lowest isomer listed (kJ/mol)
COCN(C)[C@H]1SC[C@H](SC)c2nsnc21	0
COCN(C)[C@H]1SC[C@@H](SC)c2nsnc21	0

## C5H8BNO4 (±2 kJ/mol)

isomer	ΔH relative to the lowest isomer listed (kJ/mol)
CC(=O)NC(=C=O)CB(O)O	56
CC(=O)O[C@H](CC#N)B(O)O	0

## C14H22BNO4 (±4 kJ/mol)

isomer	ΔH relative to the lowest isomer listed (kJ/mol)
CCOB(O)[C@H]1C[C@H]1C#C[C@@H]1CCNCO[C@@H]1C(C)=O	316
C#C[C@]1(C(=O)OC2CCCCC2)CNC[C@@H](B(O)O)C1	129
COC(=O)OB(O)[C@H]1CCCC[C@H]2CCC[C@@H]2[C@@H]1C#N	0

## C17H20N4S (±4 kJ/mol)

isomer	ΔH relative to the lowest isomer listed (kJ/mol)
NCc1cnnc2c1N[C@H]2CCCc1cccc2c1SCC2	171
C=C[C@]1(C)CCc2ccncc2CC[C@@H]1Sc1nccnn1	170
NN[C@H]1CC[C@@H](/C=N/c2ccccc2)Cc2ncccc2S1	107
C[C@H](c1ccc2ccncc2c1)[C@H]1CS[C@H](C#N)C[C@@H]1NN	68
C(=C/[C@H]1CS[C@H]2CCCC[C@@H]2c2[nH]cnc21)/c1ncccn1	0

## C15H21N3O3S (±1.3 kJ/mol)

isomer	ΔH relative to the lowest isomer listed (kJ/mol)
c1ncc(O[C@]23CCO[C@H]2C[C@@H]2OCCCS[C@H]2CC3)nn1	8
c1ncc(O[C@]23CCO[C@H]2C[C@@H]2OCCCS[C@@H]2CC3)nn1	6
c1ncc(O[C@]23CCO[C@H]2C[C@H]2OCCCS[C@H]2CC3)nn1	5
c1ncc(O[C@]23CCO[C@H]2C[C@H]2OCCCS[C@@H]2CC3)nn1	0

## C10H10FN5O4S2 (±1.3 kJ/mol)

isomer	ΔH relative to the lowest isomer listed (kJ/mol)
CS(=O)(=O)[C@H](Cc1nnns1)[C@@](F)(C(=O)O)c1ccnnc1	3
CS(=O)(=O)[C@H](Cc1nnns1)[C@](F)(C(=O)O)c1ccnnc1	0